Relaxed molecules: calculated positions (Å); atoms in the order of the SMILES, hydrogens last

CN(C)/C=C/[C@@H]1C[C@@H]1CCl

C1: at (2.49, -0.12, 1.06)
N2: at (1.67, -1.08, 0.35)
C3: at (2.00, -2.46, 0.64)
C4: at (0.32, -0.80, 0.27)
C5: at (-0.29, 0.33, 0.65)
C6: at (-1.73, 0.61, 0.42)
C7: at (-2.48, -0.02, -0.73)
C8: at (-2.17, 1.45, -0.76)
C9: at (-1.15, 1.93, -1.74)
Cl10: at (-0.35, 3.43, -1.15)
H11: at (2.22, -0.05, 2.12)
H12: at (3.53, -0.43, 0.99)
H13: at (2.38, 0.86, 0.61)
H14: at (3.05, -2.65, 0.40)
H15: at (1.83, -2.72, 1.70)
H16: at (1.39, -3.12, 0.03)
H17: at (-0.26, -1.60, -0.18)
H18: at (0.27, 1.12, 1.14)
H19: at (-2.32, 0.77, 1.31)
H20: at (-1.92, -0.65, -1.40)
H21: at (-3.50, -0.32, -0.57)
H22: at (-2.99, 2.13, -0.58)
H23: at (-1.59, 2.18, -2.70)
H24: at (-0.36, 1.20, -1.87)

Angles: C1–N2–C3 114°, C1–N2–C4 117°, C3–N2–C4 115°, N2–C4–C5 127°, C4–C5–C6 124°, C5–C6–C7 121°, C5–C6–C8 120°, C7–C6–C8 60°, C6–C7–C8 60°, C6–C8–C7 60°, C6–C8–C9 119°, C7–C8–C9 118°, C8–C9–Cl10 111°

C4=C5 E: N2 and C6 on opposite sides

N#C/C=C\C=C=O

N1: at (2.75, -1.04, 0.50)
C2: at (1.61, -1.05, 0.73)
C3: at (0.21, -1.04, 0.98)
C4: at (-0.61, -0.21, 0.31)
C5: at (-0.17, 0.73, -0.69)
C6: at (-1.04, 1.53, -1.30)
O7: at (-1.79, 2.22, -1.84)
H8: at (-0.17, -1.73, 1.72)
H9: at (-1.67, -0.24, 0.55)
H10: at (0.87, 0.83, -0.97)

Angles: N1–C2–C3 178°, C2–C3–C4 121°, C3–C4–C5 124°, C4–C5–C6 121°, C5–C6–O7 179°

C3=C4 Z: C2 and C5 on the same side